# Proton affinities (calculated, gas phase, 298.15 K, ±0.02 eV)

## O=C(O)c1ccnc(C(F)(F)F)c1

ion formed,atom,proton affinity (eV)
O=C(O)c1cc[nH+]c(C(F)(F)F)c1,N,9.062
OC(=[OH+])c1ccnc(C(F)(F)F)c1,O,7.880

## CPC(C)(C)C

ion formed,atom,proton affinity (eV)
C[PH2+]C(C)(C)C,P,9.692